Relaxed molecules, calculated positions (Å). Atoms in the order of the SMILES, hydrogens last

atom x y z
C1 -2.154 -0.619 1.390
C2 -1.369 0.167 0.928
C3 -0.409 1.089 0.321
C4 0.375 0.366 -0.744
S5 0.125 0.542 -2.332
C6 1.451 -0.569 -0.209
O7 1.738 -0.578 0.955
O8 2.054 -1.343 -1.108
H9 -2.844 -1.306 1.815
H10 0.282 1.441 1.087
H11 -0.928 1.935 -0.123
H12 1.682 -1.126 -1.980

Bonds of each atom but hydrogen, with their lengths:
C1: C2 1.203, H9 1.062
C2: C1 1.203, C3 1.463
C3: C2 1.463, C4 1.507, H10 1.090, H11 1.087
C4: C3 1.507, S5 1.617, C6 1.523
S5: C4 1.617
C6: C4 1.523, O7 1.199, O8 1.331
O7: C6 1.199
O8: C6 1.331, H12 0.973

Double bonds: C4=S5, C6=O7
Triple bond: C1#C2

SMILES: C#CCC(=S)C(=O)O

atom x y z
C1 0.274 0.467 1.596
C2 -0.626 -0.269 0.601
C3 -0.948 -1.655 1.156
C4 -1.932 0.510 0.425
C5 0.083 -0.389 -0.746
C6 0.250 -1.578 -1.289
O7 0.386 -2.631 -1.766
C8 0.610 0.821 -1.479
C9 2.099 1.000 -1.320
F10 2.488 2.158 -1.917
F11 2.752 -0.012 -1.953
H12 -0.238 0.573 2.553
H13 1.199 -0.084 1.762
H14 0.525 1.469 1.246
H15 -1.603 -2.208 0.481
H16 -0.040 -2.238 1.310
H17 -1.457 -1.560 2.114
H18 -2.433 0.625 1.387
H19 -1.754 1.508 0.023
H20 -2.602 -0.016 -0.255
H21 0.408 0.777 -2.550
H22 0.121 1.716 -1.096
H23 2.439 1.019 -0.286

Bonds of each atom but hydrogen, with their lengths:
C1: C2 1.530, H12 1.091, H13 1.089, H14 1.091
C2: C1 1.530, C3 1.527, C4 1.531, C5 1.527
C3: C2 1.527, H15 1.091, H16 1.090, H17 1.089
C4: C2 1.531, H18 1.091, H19 1.091, H20 1.090
C5: C2 1.527, C6 1.318, C8 1.510
C6: C5 1.318, O7 1.164
O7: C6 1.164
C8: C5 1.510, C9 1.508, H21 1.091, H22 1.089
C9: C8 1.508, F10 1.360, F11 1.361, H23 1.089
F10: C9 1.360
F11: C9 1.361

Double bonds: C5=C6, C6=O7

SMILES: CC(C)(C)C(=C=O)CC(F)F

atom x y z
C1 -2.184 -0.426 0.393
C2 -1.691 -0.961 -0.942
C3 -0.218 -1.376 -0.902
C4 0.688 -0.259 -0.627
C5 1.407 0.688 -0.429
O6 2.199 1.711 -0.237
C7 2.628 1.843 1.126
H8 -1.607 0.448 0.693
H9 -2.082 -1.180 1.174
H10 -3.233 -0.139 0.339
H11 -1.823 -0.205 -1.718
H12 -2.283 -1.829 -1.236
H13 0.061 -1.831 -1.854
H14 -0.078 -2.143 -0.138
H15 3.175 0.954 1.431
H16 1.766 1.990 1.775
H17 3.274 2.713 1.152

Bonds of each atom but hydrogen, with their lengths:
C1: C2 1.520, H8 1.089, H9 1.090, H10 1.089
C2: C1 1.520, C3 1.531, H11 1.091, H12 1.091
C3: C2 1.531, C4 1.464, H13 1.091, H14 1.092
C4: C3 1.464, C5 1.205
C5: C4 1.205, O6 1.308
O6: C5 1.308, C7 1.435
C7: O6 1.435, H15 1.087, H16 1.089, H17 1.084

Triple bond: C4#C5

SMILES: CCCC#COC